## Conformers of C=CO[C@H](/C=C/CC#N)CO (calculated, gas phase, atoms numbered as in the SMILES, hydrogens last, ±0.004 eV)

conformer	shape	ΔE (eV)
1	C1-C2-O3-C4 7°; C2-O3-C4-C5 -81°; O3-C4-C5-C6 -9°; C5-C6-C7-C8 1°; O3-C4-C10-O11 -63°	0.000
2	C1-C2-O3-C4 170°; C2-O3-C4-C5 -78°; O3-C4-C5-C6 -8°; C5-C6-C7-C8 0°; O3-C4-C10-O11 -62°	0.029
3	C1-C2-O3-C4 -2°; C2-O3-C4-C5 -77°; O3-C4-C5-C6 127°; C5-C6-C7-C8 -125°; O3-C4-C10-O11 60°	0.084
4	C1-C2-O3-C4 1°; C2-O3-C4-C5 -76°; O3-C4-C5-C6 143°; C5-C6-C7-C8 -4°; O3-C4-C10-O11 -176°	0.084
5	C1-C2-O3-C4 7°; C2-O3-C4-C5 -82°; O3-C4-C5-C6 -2°; C5-C6-C7-C8 -120°; O3-C4-C10-O11 61°	0.090